Bond strengths (computed, gas phase, 298.15 K, machine-learned potential, ±1.9 kJ/mol)

O=[N+]([O-])C1=NCCO1:

bond: radicals formed; bond dissociation enthalpy (kJ/mol)
C-H: O=[N+]([O-])C1=NC[CH]O1 + hydrogen atom ([H]); 404.3
C-H: O=[N+]([O-])C1=N[CH]CO1 + hydrogen atom ([H]); 351.1
C-N: O=[N+][O-] + [C]1=NCCO1; 270.0

OB(O)C1=NCCO1:

B-O: hydroxyl radical ([OH]) + O[B]C1=NCCO1; 637.3
C-B: O[B]O + [C]1=NCCO1; 506.5
O-H: [O]B(O)C1=NCCO1 + hydrogen atom ([H]); 491.4
C-H: OB(O)C1=NC[CH]O1 + hydrogen atom ([H]); 397.8
C-H: OB(O)C1=N[CH]CO1 + hydrogen atom ([H]); 351.5

OCC1=NCCO1:

O-H: [O]CC1=NCCO1 + hydrogen atom ([H]); 456.2
C-C: [CH2]O + [C]1=NCCO1; 442.0
C-H: OCC1=NC[CH]O1 + hydrogen atom ([H]); 400.8
C-H: OCC1=N[CH]CO1 + hydrogen atom ([H]); 371.4
C-O: hydroxyl radical ([OH]) + [CH2]C1=NCCO1; 362.6
C-H: O[CH]C1=NCCO1 + hydrogen atom ([H]); 352.5

[SiH3]C1=NCCO1:

C-Si: [SiH3] + [C]1=NCCO1; 416.2
C-H: [SiH3]C1=NC[CH]O1 + hydrogen atom ([H]); 398.0
Si-H: [SiH2]C1=NCCO1 + hydrogen atom ([H]); 381.8
C-H: [SiH3]C1=N[CH]CO1 + hydrogen atom ([H]); 356.8

c1cc(C2=NCCO2)ccn1:

C-C: [c]1ccncc1 + [C]1=NCCO1; 509.2
C-H: [c]1cnccc1C1=NCCO1 + hydrogen atom ([H]); 479.2
C-H: [c]1cc(C2=NCCO2)ccn1 + hydrogen atom ([H]); 450.0
C-H: [CH]1CN=C(c2ccncc2)O1 + hydrogen atom ([H]); 399.2
C-H: [CH]1COC(c2ccncc2)=N1 + hydrogen atom ([H]); 348.5

c1ccc(C2=NCCO2)cc1:

C-C: phenyl radical ([c]1ccccc1) + [C]1=NCCO1; 514.7
C-H: [c]1ccccc1C1=NCCO1 + hydrogen atom ([H]); 476.6
C-H: [c]1cccc(C2=NCCO2)c1 + hydrogen atom ([H]); 472.3
C-H: [c]1ccc(C2=NCCO2)cc1 + hydrogen atom ([H]); 471.8
C-H: [CH]1CN=C(c2ccccc2)O1 + hydrogen atom ([H]); 398.3
C-H: [CH]1COC(c2ccccc2)=N1 + hydrogen atom ([H]); 351.2